# Calculated bond lengths and angles (gas phase, atoms numbered as in the SMILES, hydrogens last)

## c1ccc(-c2c[nH]c3ccccc23)cc1

bond,length (Å)
C1:C2,1.391
C2:C3,1.389
C3:C4,1.399
C4-C5,1.466
C5:C6,1.371
C6:N7,1.375
N7:C8,1.373
C8:C9,1.395
C9:C10,1.383
C10:C11,1.406
C11:C12,1.383
C12:C13,1.403
C4:C14,1.398
C14:C15,1.390
C15:C1,1.391
C13:C5,1.442
C13:C8,1.411

angle,value (degrees)
C2-C1-C15,119.5
C1-C2-C3,120.2
C2-C3-C4,120.8
C3-C4-C5,120.8
C3-C4-C14,118.4
C5-C4-C14,120.8
C4-C5-C6,125.9
C4-C5-C13,127.8
C6-C5-C13,106.2
C5-C6-N7,110.0
C6-N7-C8,109.2
N7-C8-C9,129.9
N7-C8-C13,107.5
C9-C8-C13,122.6

## c1ccc(Cc2c[nH]c3ccccc23)cc1

bond,length (Å)
C1:C2,1.391
C2:C3,1.390
C3:C4,1.395
C4-C5,1.505
C5-C6,1.500
C6:C7,1.367
C7:N8,1.379
N8:C9,1.373
C9:C10,1.395
C10:C11,1.384
C11:C12,1.406
C12:C13,1.384
C13:C14,1.401
C4:C15,1.394
C15:C16,1.391
C16:C1,1.390
C14:C6,1.437
C14:C9,1.411

angle,value (degrees)
C2-C1-C16,119.6
C1-C2-C3,120.1
C2-C3-C4,120.8
C3-C4-C5,120.5
C3-C4-C15,118.7
C5-C4-C15,120.7
C4-C5-C6,112.3
C5-C6-C7,127.4
C5-C6-C14,126.2
C7-C6-C14,106.4
C6-C7-N8,109.9
C7-N8-C9,109.2
N8-C9-C10,130.4
N8-C9-C14,107.3

## c1ccc2c(-c3ccncc3)c[nH]c2c1

bond,length (Å)
C1:C2,1.406
C2:C3,1.382
C3:C4,1.403
C4:C5,1.442
C5-C6,1.462
C6:C7,1.397
C7:C8,1.387
C8:N9,1.336
N9:C10,1.335
C10:C11,1.389
C5:C12,1.372
C12:N13,1.371
N13:C14,1.375
C14:C15,1.394
C15:C1,1.383
C14:C4,1.411
C11:C6,1.396

angle,value (degrees)
C2-C1-C15,121.1
C1-C2-C3,121.3
C2-C3-C4,118.9
C3-C4-C5,134.3
C3-C4-C14,118.7
C5-C4-C14,106.9
C4-C5-C6,128.1
C4-C5-C12,106.3
C6-C5-C12,125.6
C5-C6-C7,121.5
C5-C6-C11,121.8
C7-C6-C11,116.7
C6-C7-C8,119.5
C7-C8-N9,124.1

## c1ccc2c(C3CC3)c[nH]c2c1

bond,length (Å)
C1:C2,1.407
C2:C3,1.383
C3:C4,1.401
C4:C5,1.438
C5-C6,1.476
C6-C7,1.508
C7-C8,1.503
C5:C9,1.368
C9:N10,1.379
N10:C11,1.373
C11:C12,1.395
C12:C1,1.384
C11:C4,1.410
C8-C6,1.502

angle,value (degrees)
C2-C1-C12,121.3
C1-C2-C3,121.1
C2-C3-C4,118.8
C3-C4-C5,133.4
C3-C4-C11,119.2
C5-C4-C11,107.4
C4-C5-C6,126.2
C4-C5-C9,106.2
C6-C5-C9,127.6
C5-C6-C7,119.3
C5-C6-C8,120.0
C7-C6-C8,59.9
C6-C7-C8,59.9
C7-C8-C6,60.2

## C#Cc1cccc2ccccc12

bond,length (Å)
C1#C2,1.208
C2-C3,1.430
C3:C4,1.379
C4:C5,1.408
C5:C6,1.370
C6:C7,1.416
C7:C8,1.417
C8:C9,1.370
C9:C10,1.412
C10:C11,1.371
C11:C12,1.415
C12:C3,1.429
C12:C7,1.418

angle,value (degrees)
C1-C2-C3,180.0
C2-C3-C4,119.8
C2-C3-C12,120.1
C4-C3-C12,120.0
C3-C4-C5,120.8
C4-C5-C6,120.3
C5-C6-C7,120.6
C6-C7-C8,121.4
C6-C7-C12,119.5
C8-C7-C12,119.0
C7-C8-C9,120.8
C8-C9-C10,120.1
C9-C10-C11,120.5
C10-C11-C12,120.5